Geometry, computed (gas phase, Å, at the energy minimum):

COC(=O)[C@H](Cl)Cc1ccc(N)cc1, C10H12ClNO2

Rotational constants (GHz): 1.028, 0.341, 0.291

26
COC(=O)[C@H](Cl)Cc1ccc(N)cc1 C10H12ClNO2
C 1.831 -3.345 -0.381
O 2.148 -1.993 -0.023
C 1.452 -1.522 1.015
O 0.606 -2.141 1.605
C 1.878 -0.108 1.359
Cl 3.110 -0.250 2.655
C 0.706 0.740 1.824
C -0.254 0.984 0.690
C -1.368 0.169 0.492
C -2.230 0.380 -0.575
C -2.000 1.417 -1.480
N -2.833 1.595 -2.587
C -0.884 2.235 -1.291
C -0.029 2.016 -0.221
H 2.461 -3.575 -1.231
H 0.780 -3.425 -0.645
H 2.044 -4.009 0.452
H 2.384 0.336 0.507
H 0.215 0.226 2.648
H 1.102 1.683 2.199
H -1.558 -0.644 1.180
H -3.089 -0.265 -0.710
H -2.837 2.532 -2.954
H -3.770 1.251 -2.458
H -0.690 3.043 -1.984
H 0.825 2.669 -0.087

COC(=O)[C@H](Cl)Cc1cccs1, C8H9ClO2S

Rotational constants (GHz): 1.052, 0.477, 0.384

21
COC(=O)[C@H](Cl)Cc1cccs1 C8H9ClO2S
C -2.687 1.893 0.174
O -1.990 0.986 -0.691
C -1.583 -0.138 -0.099
O -1.740 -0.394 1.066
C -0.904 -1.061 -1.093
Cl -2.156 -2.203 -1.673
C 0.248 -1.820 -0.453
C 1.352 -0.881 -0.075
C 1.554 -0.249 1.122
C 2.673 0.629 1.103
C 3.297 0.653 -0.111
S 2.533 -0.393 -1.230
H -2.921 2.755 -0.438
H -3.594 1.426 0.548
H -2.053 2.172 1.012
H -0.581 -0.493 -1.961
H 0.597 -2.574 -1.157
H -0.123 -2.329 0.435
H 0.913 -0.408 1.976
H 3.000 1.212 1.950
H 4.165 1.218 -0.403

COC(=O)C[C@H](Cl)C(=O)OC, C6H9ClO4

Rotational constants (GHz): 1.349, 0.601, 0.462

20
COC(=O)C[C@H](Cl)C(=O)OC C6H9ClO4
C -0.312 2.162 2.840
O 0.496 1.059 2.409
C -0.070 0.293 1.473
O -1.167 0.488 1.013
C 0.827 -0.851 1.080
C 0.265 -1.553 -0.134
Cl 1.271 -2.979 -0.528
C 0.272 -0.644 -1.348
O 0.979 0.323 -1.459
O -0.589 -1.067 -2.270
C -0.604 -0.283 -3.469
H -1.233 1.799 3.290
H 0.288 2.694 3.568
H -0.555 2.801 1.996
H 0.895 -1.547 1.916
H 1.826 -0.473 0.876
H -0.742 -1.918 0.036
H 0.380 -0.285 -3.928
H -1.332 -0.758 -4.116
H -0.896 0.739 -3.244

COC(=O)C[C@H](Cl)C(N)=O, C5H8ClNO3

Rotational constants (GHz): 1.673, 0.781, 0.660

18
COC(=O)C[C@H](Cl)C(N)=O C5H8ClNO3
C -1.948 -0.519 2.475
O -1.582 -1.043 1.192
C -0.599 -0.371 0.581
O -0.038 0.582 1.057
C -0.318 -0.949 -0.781
C 0.989 -0.450 -1.362
Cl 2.373 -1.045 -0.393
C 0.957 1.066 -1.565
N 2.026 1.782 -1.169
O -0.000 1.530 -2.154
H -2.755 -1.150 2.827
H -1.100 -0.563 3.154
H -2.276 0.512 2.379
H -0.328 -2.035 -0.728
H -1.125 -0.634 -1.444
H 1.126 -0.881 -2.351
H 2.663 1.387 -0.501
H 1.935 2.781 -1.217

COC(=O)C[C@H](Cl)[S@](C)=O, C5H9ClO3S

Rotational constants (GHz): 1.625, 0.541, 0.475

19
COC(=O)C[C@H](Cl)[S@](C)=O C5H9ClO3S
C -2.514 -2.069 1.602
O -1.722 -0.923 1.260
C -0.883 -1.118 0.236
O -0.767 -2.162 -0.351
C -0.136 0.149 -0.098
C 1.139 -0.153 -0.844
Cl 2.435 -0.735 0.221
S 1.749 1.272 -1.818
C 1.973 2.443 -0.474
O 0.564 1.734 -2.578
H -3.115 -2.378 0.752
H -1.870 -2.891 1.902
H -3.143 -1.752 2.425
H -0.774 0.748 -0.756
H 0.047 0.716 0.812
H 0.964 -0.929 -1.586
H 1.002 2.669 -0.038
H 2.664 2.041 0.262
H 2.387 3.337 -0.931